Calculated proton affinity by substituent (isolated molecules, 298.15 K, machine-learned potential, ±0.6 kcal/mol)

substituent      molecule                         product                              proton affinity (kcal/mol)
nitro            Cc1ccc2nc([N+](=O)[O-])[nH]c2c1  Cc1ccc2[nH+]c([N+](=O)[O-])[nH]c2c1  214.6
cyano            Cc1ccc2nc(C#N)[nH]c2c1           Cc1ccc2[nH+]c(C#N)[nH]c2c1           216.4
trifluoromethyl  Cc1ccc2nc(C(F)(F)F)[nH]c2c1      Cc1ccc2[nH+]c(C(F)(F)F)[nH]c2c1      219.8
fluoro           Cc1ccc2nc(F)[nH]c2c1             Cc1ccc2[nH+]c(F)[nH]c2c1             220.0
formyl           Cc1ccc2nc(C=O)[nH]c2c1           Cc1ccc2[nH+]c(C=O)[nH]c2c1           220.7
carbamoyl        Cc1ccc2nc(C(N)=O)[nH]c2c1        Cc1ccc2[nH+]c(C(N)=O)[nH]c2c1        220.7
methylsulfonyl   Cc1ccc2nc(S(C)(=O)=O)[nH]c2c1    Cc1ccc2[nH+]c(S(C)(=O)=O)[nH]c2c1    221.1
carboxy          Cc1ccc2nc(C(=O)O)[nH]c2c1        Cc1ccc2[nH+]c(C(=O)O)[nH]c2c1        223.3
acetyl           CC(=O)c1nc2ccc(C)cc2[nH]1        CC(=O)c1[nH]c2cc(C)ccc2[nH+]1        224.1
chloro           Cc1ccc2nc(Cl)[nH]c2c1            Cc1ccc2[nH+]c(Cl)[nH]c2c1            224.2
hydroxy          Cc1ccc2nc(O)[nH]c2c1             Cc1ccc2[nH+]c(O)[nH]c2c1             224.4
bromo            Cc1ccc2nc(Br)[nH]c2c1            Cc1ccc2[nH+]c(Br)[nH]c2c1            225.5
mercapto         Cc1ccc2nc(S)[nH]c2c1             Cc1ccc2[nH+]c(S)[nH]c2c1             228.1
methoxy          COc1nc2ccc(C)cc2[nH]1            COc1[nH]c2cc(C)ccc2[nH+]1            228.9
methoxycarbonyl  COC(=O)c1nc2ccc(C)cc2[nH]1       COC(=O)c1[nH]c2cc(C)ccc2[nH+]1       229.1
H                Cc1ccc2nc[nH]c2c1                Cc1ccc2[nH+]c[nH]c2c1                229.9
ethynyl          C#Cc1nc2ccc(C)cc2[nH]1           C#Cc1[nH]c2cc(C)ccc2[nH+]1           229.9
acetamido        CC(=O)Nc1nc2ccc(C)cc2[nH]1       CC(=O)Nc1[nH]c2cc(C)ccc2[nH+]1       230.3
acetoxy          CC(=O)Oc1nc2ccc(C)cc2[nH]1       CC(=O)Oc1[nH]c2cc(C)ccc2[nH+]1       231.0
methylthio       CSc1nc2ccc(C)cc2[nH]1            CSc1[nH]c2cc(C)ccc2[nH+]1            231.1
vinyl            C=Cc1nc2ccc(C)cc2[nH]1           C=Cc1[nH]c2cc(C)ccc2[nH+]1           232.7
hydroxymethyl    Cc1ccc2nc(CO)[nH]c2c1            Cc1ccc2[nH+]c(CO)[nH]c2c1            233.1
methyl           Cc1ccc2nc(C)[nH]c2c1             Cc1ccc2[nH+]c(C)[nH]c2c1             234.0
cyclopropyl      Cc1ccc2nc(C3CC3)[nH]c2c1         Cc1ccc2[nH+]c(C3CC3)[nH]c2c1         235.0
phenyl           Cc1ccc2nc(-c3ccccc3)[nH]c2c1     Cc1ccc2[nH+]c(-c3ccccc3)[nH]c2c1     235.4
ethyl            CCc1nc2ccc(C)cc2[nH]1            CCc1[nH]c2cc(C)ccc2[nH+]1            235.7
isopropyl        Cc1ccc2nc(C(C)C)[nH]c2c1         Cc1ccc2[nH+]c(C(C)C)[nH]c2c1         236.0
aminomethyl      Cc1ccc2nc(CN)[nH]c2c1            Cc1ccc2[nH+]c(CN)[nH]c2c1            236.2
tert-butyl       Cc1ccc2nc(C(C)(C)C)[nH]c2c1      Cc1ccc2[nH+]c(C(C)(C)C)[nH]c2c1      237.1
benzyl           Cc1ccc2nc(Cc3ccccc3)[nH]c2c1     Cc1ccc2[nH+]c(Cc3ccccc3)[nH]c2c1     237.3
dimethylamino    Cc1ccc2nc(N(C)C)[nH]c2c1         Cc1ccc2[nH+]c(N(C)C)[nH]c2c1         239.5